**Geometry (computed, isolated molecules, Å, at the energy minimum)**

17
C6H9FO
C -0.57 0.72 2.12
H -0.22 1.20 -2.57
H 0.02 1.06 2.96
C 0.55 0.48 -2.36
O 0.22 0.52 1.04
H -2.37 0.75 3.15
H -1.18 0.78 -0.46
C 1.69 -1.12 -0.86
C 0.60 -0.16 -1.19
H -0.95 -0.89 0.09
H -2.50 0.20 1.39
C -1.89 0.54 2.20
F 1.14 -2.37 -0.56
H 2.25 -0.80 0.02
H 1.29 0.29 -3.13
H 2.37 -1.25 -1.70
C -0.44 0.05 -0.13
SMILES: C=COCC(=C)CF